## Heats of reaction, calculated (isolated molecules, 298.15 K, from a machine-learned potential, ±0.03 eV)

{"reaction": "[N-]=[N+]=NC=Cc1ccco1 + ClCl (chlorine) = [N-]=[N+]=NC=Cc1cc(Cl)co1 + Cl (hydrogen chloride)", "type": "chlorination of the aromatic ring", "heat_of_reaction_ev": -1.122, "delta_g_ev": -1.098}
{"reaction": "[N-]=[N+]=NC=Cc1ccco1 + C=CC=C (1,3-butadiene) = [N-]=[N+]=NC1CC=CCC1c1ccco1", "type": "Diels-Alder reaction with 1,3-butadiene", "heat_of_reaction_ev": -1.581, "delta_g_ev": -0.928}
{"reaction": "[N-]=[N+]=NC=Cc1cccs1 + ClCl (chlorine) = [N-]=[N+]=NC=Cc1sccc1Cl + Cl (hydrogen chloride)", "type": "chlorination of the aromatic ring", "heat_of_reaction_ev": -1.188, "delta_g_ev": -1.180}
{"reaction": "[N-]=[N+]=NC=Cc1cccs1 + Br (hydrogen bromide) = [N-]=[N+]=NCC(Br)c1cccs1", "type": "addition of hydrogen bromide to the C=C bond", "heat_of_reaction_ev": -0.436, "delta_g_ev": 0.033}
{"reaction": "[N-]=[N+]=NC=Cc1ccncc1 + O[N+](=O)[O-] (nitric acid) = [N-]=[N+]=NC=Cc1ccncc1[N+](=O)[O-] + O (water)", "type": "nitration of the aromatic ring with nitric acid", "heat_of_reaction_ev": -1.077, "delta_g_ev": -0.998}
{"reaction": "[N-]=[N+]=NC=Cc1ccncc1 + ClCl (chlorine) = [N-]=[N+]=NC=Cc1ccnc(Cl)c1 + Cl (hydrogen chloride)", "type": "chlorination of the aromatic ring", "heat_of_reaction_ev": -1.334, "delta_g_ev": -1.307}
{"reaction": "C#CC(C=C)NC=C + C (methane) = C#CC(C)NC=C + C=C (ethylene)", "type": "exchange of groups with methane", "heat_of_reaction_ev": 0.169, "delta_g_ev": 0.130}
{"reaction": "C#CC(C=C)NC=C + [H][H] (hydrogen) = C=CNC(C=C)C=C", "type": "hydrogenation of the C#C bond to C=C", "heat_of_reaction_ev": -1.800, "delta_g_ev": -1.412}
{"reaction": "C#CC(C=C)NC=CCC(C)=O + Cl (hydrogen chloride) = C#CC(NC=CCC(C)=O)C(C)Cl", "type": "addition of hydrogen chloride to the C=C bond", "heat_of_reaction_ev": -0.788, "delta_g_ev": -0.304}
{"reaction": "C#CC(C=C)NC=CCC(C)=O + [H][H] (hydrogen) = C#CC(CC)NC=CCC(C)=O", "type": "hydrogenation of the C=C bond", "heat_of_reaction_ev": -1.252, "delta_g_ev": -0.900}
{"reaction": "C#CC(C=C)NC=COC + ClCl (chlorine) = C#CC(Cl)(C=C)NC=COC + Cl (hydrogen chloride)", "type": "chlorination of a saturated carbon", "heat_of_reaction_ev": -1.316, "delta_g_ev": -1.277}
{"reaction": "C#CC(C=C)NC=COC + Br (hydrogen bromide) = C#CC(C=C)NCC(Br)OC", "type": "addition of hydrogen bromide to the C=C bond", "heat_of_reaction_ev": -0.717, "delta_g_ev": -0.224}
{"reaction": "C#CC=CNC(C=C)C(=O)O + C (methane) = C#C (acetylene) + C=CC(NC=CC)C(=O)O", "type": "exchange of groups with methane", "heat_of_reaction_ev": 0.531, "delta_g_ev": 0.535}
{"reaction": "C#CC=CNC(C=C)C(=O)O + Br (hydrogen bromide) = C#CC=CNC(C(=O)O)C(C)Br", "type": "addition of hydrogen bromide to the C=C bond", "heat_of_reaction_ev": -0.820, "delta_g_ev": -0.327}
{"reaction": "C#CC=CNC(C=C)N(C)C + [H][H] (hydrogen) = C=CC=CNC(C=C)N(C)C", "type": "hydrogenation of the C#C bond to C=C", "heat_of_reaction_ev": -1.664, "delta_g_ev": -1.279}
{"reaction": "C#CC=CNC(C=C)N(C)C + ClCl (chlorine) = C#CC=CNC(Cl)(C=C)N(C)C + Cl (hydrogen chloride)", "type": "chlorination of a saturated carbon", "heat_of_reaction_ev": -1.415, "delta_g_ev": -1.382}
{"reaction": "C#CC=CNC(C=C)NC(C)=O + C=CC=C (1,3-butadiene) = C#CC1CC=CCC1NC(C=C)NC(C)=O", "type": "Diels-Alder reaction with 1,3-butadiene", "heat_of_reaction_ev": -1.314, "delta_g_ev": -0.653}
{"reaction": "C#CC=CNC(C=C)NC(C)=O + Br (hydrogen bromide) = C#CC=CNC(CCBr)NC(C)=O", "type": "addition of hydrogen bromide to the C=C bond", "heat_of_reaction_ev": -0.662, "delta_g_ev": -0.206}
{"reaction": "C#CCC(C=C)NC=C + BrBr (bromine) = C#CCC(NC=C)C(Br)CBr", "type": "addition of bromine to the C=C bond", "heat_of_reaction_ev": -1.256, "delta_g_ev": -0.781}
{"reaction": "C#CCC(C=C)NC=C + Cl (hydrogen chloride) = C#CCC(NC=C)C(C)Cl", "type": "addition of hydrogen chloride to the C=C bond", "heat_of_reaction_ev": -0.770, "delta_g_ev": -0.309}
{"reaction": "C#CCC=CNC(C=C)Oc1ccccc1 + C=CC=C (1,3-butadiene) = C#CCC=CNC(Oc1ccccc1)C1CC=CCC1", "type": "Diels-Alder reaction with 1,3-butadiene", "heat_of_reaction_ev": -1.709, "delta_g_ev": -1.072}
{"reaction": "C#CCC=CNC(C=C)Oc1ccccc1 + [H][H] (hydrogen) = C=CCC=CNC(C=C)Oc1ccccc1", "type": "hydrogenation of the C#C bond to C=C", "heat_of_reaction_ev": -1.707, "delta_g_ev": -1.322}
{"reaction": "C=CC(Br)NC=CCc1ccccc1 + ClCl (chlorine) = C=CC(Br)NC=CCc1ccc(Cl)cc1 + Cl (hydrogen chloride)", "type": "chlorination of the aromatic ring", "heat_of_reaction_ev": -1.261, "delta_g_ev": -1.213}
{"reaction": "C=CC(Br)NC=CCc1ccccc1 + C=CC=C (1,3-butadiene) = C=CC(Br)NC1CC=CCC1Cc1ccccc1", "type": "Diels-Alder reaction with 1,3-butadiene", "heat_of_reaction_ev": -1.641, "delta_g_ev": -0.964}